Computed bond dissociation enthalpy by substituent (isolated molecules, 298.15 K, ±0.03 eV)

substituent	molecule	product	bond dissociation enthalpy (eV)
H	O=C(NCc1ccccc1)c1ccccc1	O=C(NCc1ccccc1)c1[c]cccc1 + [H]	4.800
ethyl	CCC(NC(=O)c1ccccc1)c1ccccc1	CCC(NC(=O)c1[c]cccc1)c1ccccc1 + [H]	4.801
methoxy	COC(NC(=O)c1ccccc1)c1ccccc1	COC(NC(=O)c1[c]cccc1)c1ccccc1 + [H]	4.804
fluoro	O=C(NC(F)c1ccccc1)c1ccccc1	O=C(NC(F)c1ccccc1)c1[c]cccc1 + [H]	4.806
formyl	O=CC(NC(=O)c1ccccc1)c1ccccc1	O=CC(NC(=O)c1[c]cccc1)c1ccccc1 + [H]	4.820